Reaction enthalpies from bond strengths, calculated (gas phase, 298.15 K, bond dissociation enthalpies in kcal/mol, from a machine-learned potential, ±0.6 kcal/mol)

CS(=O)(=O)CC(=O)c1cccc(C(F)(F)F)c1 + CCl (chloromethane) -> C (methane) + O=C(CS(=O)(=O)CCl)c1cccc(C(F)(F)F)c1: ΔH 1.6 kcal/mol
  broken: H-C in CS(=O)(=O)CC(=O)c1cccc(C(F)(F)F)c1 104.7, C-Cl in CCl (chloromethane) 83.6
  formed: H-C in C (methane) 104.7, C-Cl in O=C(CS(=O)(=O)CCl)c1cccc(C(F)(F)F)c1 82.0

COc1ccc(CC(N)=O)cc1 + ClCl (chlorine) -> COc1ccc(Cl)cc1 + NC(=O)CCl: ΔH -18.9 kcal/mol
  broken: C-C in COc1ccc(CC(N)=O)cc1 101.0, Cl-Cl in ClCl (chlorine) 57.8
  formed: C-Cl in COc1ccc(Cl)cc1 97.5, C-Cl in NC(=O)CCl 80.2

C=CCCC(CC(=O)O)C(=O)O + ClCl (chlorine) -> C=CCCCl + O=C(O)CC(Cl)C(=O)O: ΔH -17.4 kcal/mol
  broken: C-C in C=CCCC(CC(=O)O)C(=O)O 83.7, Cl-Cl in ClCl (chlorine) 57.8
  formed: C-Cl in C=CCCCl 84.9, C-Cl in O=C(O)CC(Cl)C(=O)O 74.0

O=C(O)C1CCCC1[N+](=O)[O-] + O (water) -> O=[N+]([O-])C1CCCC1O + O=CO (formic acid): ΔH 15.7 kcal/mol
  broken: C-C in O=C(O)C1CCCC1[N+](=O)[O-] 88.6, O-H in O (water) 118.6
  formed: C-O in O=[N+]([O-])C1CCCC1O 93.1, C-H in O=CO (formic acid) 98.4

COc1cocc1Cc1ccccc1 + [H][H] (hydrogen) -> Cc1ccccc1 (toluene) + COc1ccoc1: ΔH -6.9 kcal/mol
  broken: C-C in COc1cocc1Cc1ccccc1 99.6, H-H in [H][H] (hydrogen) 104.1
  formed: C-H in Cc1ccccc1 (toluene) 89.5, C-H in COc1ccoc1 121.1